Computed electron affinities of radicals (gas phase, 298.15 K, machine-learned potential, ±2 kJ/mol):

| radical | anion | electron affinity (kJ/mol) |
| --- | --- | --- |
| CSc1ncc(C[O])cn1 | CSc1ncc(C[O-])cn1 | 250.3 |
| CSc1ncc([NH])cn1 | CSc1ncc([NH-])cn1 | 201.2 |
| [CH2]C(=O)Oc1cnc(SC)nc1 | [CH2-]C(=O)Oc1cnc(SC)nc1 | 246.1 |
| [CH2]S(=O)(=O)c1cnc(SC)nc1 | [CH2-]S(=O)(=O)c1cnc(SC)nc1 | 265.9 |